## Isomers, calculated (isolated molecules, 298.15 K)

### C12H11NO2 (±1 kJ/mol)

isomer: relative enthalpy (kJ/mol)
CC(=O)Oc1cccc(/C=C/CC#N)c1: 0.0
CC(=O)Oc1cccc(/C=C\CC#N)c1: 3.3

### C12H20Si (±1 kJ/mol)

C=CC[C@H]1C=C[C@H]([Si](C)(C)C)C=C1: 0.1
C=CC[C@H]1C=C[C@@H]([Si](C)(C)C)C=C1: 0.0

### C15H12ClN (±1.1 kJ/mol)

C=C(/C=C/c1ccncc1)c1ccc(Cl)cc1: 0.0
C=C(/C=C\c1ccncc1)c1ccc(Cl)cc1: 13.1

### C12H15N (±2 kJ/mol)

C[C@@H](CCC#N)Cc1ccccc1: 0.0
CC(C)C#CCc1ccc(N)cc1: 131.2
CC(C)(C)C#CCc1ccncc1: 152.1
C[C@@H](C#N)CCCc1ccccc1: 0.7
CC(C)CC#Cc1ccc(N)cc1: 114.7
CN(C)CC#CCc1ccccc1: 211.6